# Tautomeric equilibria, calculated (isolated molecules, 298.15 K, ±1.4 kJ/mol)

| tautomer A | tautomer B | ΔH (A to B) (kJ/mol) | ΔG (A to B) (kJ/mol) | B at equilibrium (%) |
| --- | --- | --- | --- | --- |
| S=C1CC=C(Br)N1 | Sc1ccc(Br)[nH]1 | -19.2 | -20.3 | >99 |
| S=C1CCC(Br)=N1 | Sc1ccc(Br)[nH]1 | -35.0 | -34.4 | >99 |
| SC1=NC(Br)=CC1 | Sc1ccc(Br)[nH]1 | -44.8 | -45.3 | >99 |
| SC1=CCC(Br)=N1 | Sc1ccc(Br)[nH]1 | -48.3 | -46.0 | >99 |
| S=C1CC=C(C2CC2)N1 | Sc1ccc(C2CC2)[nH]1 | -13.0 | -14.3 | >99 |
| SC1=NC(C2CC2)=CC1 | Sc1ccc(C2CC2)[nH]1 | -46.5 | -46.9 | >99 |